Computed tautomers (isolated molecules, 298.15 K, ±1.2 to 4 kJ/mol)

tautomer A,tautomer B,ΔH (A to B) (kJ/mol),ΔG (A to B) (kJ/mol),B at equilibrium (%)
COCC(=O)F,COC=C(O)F,94.8,94.3,<1
C=Cc1cnc(C(CN(C)C)=Nc2ccccc2)[nH]1,C=Cc1c[nH]c(C(=CN(C)C)Nc2ccccc2)n1,3.8,3.7,18
C=Cc1cnc(C(CN(C)C)=Nc2ccccc2)[nH]1,CC=C1C=NC(C(=CN(C)C)Nc2ccccc2)=N1,27.2,24.0,<1
C=Cc1cnc(C(CN(C)C)=Nc2ccccc2)[nH]1,C=CC1=NC(C(=CN(C)C)Nc2ccccc2)N=C1,95.0,93.5,<1
C=Cc1cnc(C(CN(C)C)=Nc2ccccc2)[nH]1,C=Cc1cnc(C(=CN(C)C)Nc2ccccc2)[nH]1,3.0,2.7,25
COCC(=O)C(=O)CCC(=O)O,COCC(O)=C(O)C=CC(=O)O,57.4,56.8,<1
COCC(=O)C(=O)CCC(=O)O,COC=C(O)C(=O)CCC(=O)O,-5.5,-3.2,78
COCC(=O)C(=O)CCC(=O)O,COC=C(O)C(O)=CC=C(O)O,131.0,129.4,<1
COCC(=O)C(=O)CCC(=O)O,COC=C(O)C(=O)CC=C(O)O,86.9,90.0,<1
CC(C)CC(=O)Oc1ccccc1,CC(C)C=C(O)Oc1ccccc1,102.2,101.3,<1
CCC1CCN(S)C(=O)C1,CCC1C=C(O)N(S)CC1,78.0,80.6,<1
CN(C)CNC(=O)C(N)c1ccccc1,CN(C)CN=C(O)C(N)c1ccccc1,49.4,50.4,<1
CN(C)CNC(=O)C(N)c1ccccc1,CN(C)CNC(O)=C(N)c1ccccc1,81.1,82.0,<1
CN(C)CNC(=O)C(N)c1ccccc1,CN(C)CNC(O)C(=N)c1ccccc1,88.5,90.1,<1
COC1(NC(=O)c2ccc3ccncc3c2)CNC2CCSC21,COC1(N=C(O)c2ccc3ccncc3c2)CNC2CCSC21,33.8,36.8,<1
CC(C)(C)C1CCCC(C=O)O1,CC(C)(C)C1CCCC(=CO)O1,19.8,22.1,<1
CCc1cc(C(C)C)nc(S(C)(=O)=O)n1,CCC1=CC(=C(C)C)NC(S(C)(=O)=O)=N1,64.7,60.4,<1
CCc1cc(C(C)C)nc(S(C)(=O)=O)n1,CC=C1C=C(C(C)C)NC(S(C)(=O)=O)=N1,65.7,63.8,<1
CCc1cc(C(C)C)nc(S(C)(=O)=O)n1,CCC1=CC(=C(C)C)N=C(S(C)(=O)=O)N1,63.9,59.6,<1
CCc1cc(C(C)C)nc(S(C)(=O)=O)n1,CC=C1C=C(C(C)C)N=C(S(C)(=O)=O)N1,62.4,60.0,<1
COC(CNC(C)=O)(OC)c1ccncc1,COC(CN=C(C)O)(OC)c1ccncc1,62.1,64.7,<1
COC(CNC(C)=O)(OC)c1ccncc1,C=C(O)NCC(OC)(OC)c1ccncc1,103.4,106.8,<1
CC(=O)OCC(=O)OO,CC(=O)OC=C(O)OO,102.7,102.1,<1
CC(=O)OCC(=O)OO,C=C(O)OC=C(O)OO,214.7,212.9,<1
CC(=O)OCC(=O)OO,C=C(O)OCC(=O)OO,114.2,116.0,<1
CS(=O)(=O)CC(=O)CBr,CS(=O)(=O)C=C(O)CBr,17.5,19.5,<1
CS(=O)(=O)CC(=O)CBr,CS(=O)(=O)CC(O)=CBr,32.7,33.5,<1